Proton affinities (computed, isolated molecules, 298.15 K, from a machine-learned potential, ±0.5 kcal/mol):

**N#Cc1cc(N)ccn1**

| ion formed | atom | proton affinity (kcal/mol) |
| --- | --- | --- |
| N#Cc1cc(N)cc[nH+]1 | N | 221.6 |
| [NH+]#Cc1cc(N)ccn1 | N | 195.6 |
| N#Cc1cc([NH3+])ccn1 | N | 189.8 |

**N#Cc1cc(O)ccn1**

| ion formed | atom | proton affinity (kcal/mol) |
| --- | --- | --- |
| N#Cc1cc(O)cc[nH+]1 | N | 212.7 |
| [NH+]#Cc1cc(O)ccn1 | N | 191.9 |
| N#Cc1cc([OH2+])ccn1 | O | 157.5 |

**N#Cc1cc(S)ccn1**

| ion formed | atom | proton affinity (kcal/mol) |
| --- | --- | --- |
| N#Cc1cc(S)cc[nH+]1 | N | 212.0 |
| [NH+]#Cc1cc(S)ccn1 | N | 191.2 |

**N#Cc1cc([N+](=O)[O-])ccn1**

| ion formed | atom | proton affinity (kcal/mol) |
| --- | --- | --- |
| N#Cc1cc([N+](=O)[O-])cc[nH+]1 | N | 196.3 |
| [NH+]#Cc1cc([N+](=O)[O-])ccn1 | N | 183.0 |

**N#Cc1ccnc(Br)c1**

| ion formed | atom | proton affinity (kcal/mol) |
| --- | --- | --- |
| N#Cc1cc[nH+]c(Br)c1 | N | 205.8 |
| [NH+]#Cc1ccnc(Br)c1 | N | 182.8 |

**N#Cc1ccnc(C(N)=O)c1**

| ion formed | atom | proton affinity (kcal/mol) |
| --- | --- | --- |
| N#Cc1cc[nH+]c(C(N)=O)c1 | N | 209.3 |
| N#Cc1ccnc(C(N)=[OH+])c1 | O | 205.5 |
| [NH+]#Cc1ccnc(C(N)=O)c1 | N | 185.3 |

**N#Cc1ccnc(C2CC2)c1**

| ion formed | atom | proton affinity (kcal/mol) |
| --- | --- | --- |
| N#Cc1cc[nH+]c(C2CC2)c1 | N | 215.5 |
| [NH+]#Cc1ccnc(C2CC2)c1 | N | 189.4 |

**N#Cc1ccnc(CN)c1**

| ion formed | atom | proton affinity (kcal/mol) |
| --- | --- | --- |
| N#Cc1cc[nH+]c(CN)c1 | N | 223.0 |
| N#Cc1ccnc(C[NH3+])c1 | N | 219.4 |
| [NH+]#Cc1ccnc(CN)c1 | N | 190.5 |

**N#Cc1ccnc(Cc2ccccc2)c1**

| ion formed | atom | proton affinity (kcal/mol) |
| --- | --- | --- |
| N#Cc1cc[nH+]c(Cc2ccccc2)c1 | N | 221.1 |
| [NH+]#Cc1ccnc(Cc2ccccc2)c1 | N | 190.4 |

**N#Cc1ccnc(F)c1**

| ion formed | atom | proton affinity (kcal/mol) |
| --- | --- | --- |
| N#Cc1cc[nH+]c(F)c1 | N | 199.8 |
| [NH+]#Cc1ccnc(F)c1 | N | 181.5 |

**N#Cc1ccnc([N+](=O)[O-])c1**

| ion formed | atom | proton affinity (kcal/mol) |
| --- | --- | --- |
| N#Cc1cc[nH+]c([N+](=O)[O-])c1 | N | 197.8 |
| [NH+]#Cc1ccnc([N+](=O)[O-])c1 | N | 177.3 |

**NC(=O)c1cc(-c2ccccc2)ccn1**

| ion formed | atom | proton affinity (kcal/mol) |
| --- | --- | --- |
| NC(=O)c1cc(-c2ccccc2)cc[nH+]1 | N | 225.5 |
| NC(=[OH+])c1cc(-c2ccccc2)ccn1 | O | 217.3 |